## Effects of one substituent (calculated, gas phase, 298.15 K, ±2 kJ/mol)

### Bond dissociation enthalpy

substituent: molecule | product | bond dissociation enthalpy (kJ/mol)
- cyclobutyl: C[Si](C)(C)CC(C(=O)O)C1CCC1 | C[Si](C)(C)CC(C([O])=O)C1CCC1 + [H] | 455
- formyl: C[Si](C)(C)CC(C=O)C(=O)O | C[Si](C)(C)CC(C=O)C([O])=O + [H] | 460
- carboxy: C[Si](C)(C)CC(C(=O)O)C(=O)O | C[Si](C)(C)CC(C([O])=O)C(=O)O + [H] | 460
- chloro: C[Si](C)(C)CC(Cl)C(=O)O | C[Si](C)(C)CC(Cl)C([O])=O + [H] | 461
- difluoromethyl: C[Si](C)(C)CC(C(=O)O)C(F)F | C[Si](C)(C)CC(C([O])=O)C(F)F + [H] | 463

substituent: molecule | product | bond dissociation enthalpy (kJ/mol)
- dimethylamino: CN(C)c1ccc2cccc(C(F)(F)F)c2c1 | CN(C)c1ccc2[c]ccc(C(F)(F)F)c2c1 + [H] | 473
- hydroxy: Oc1ccc2cccc(C(F)(F)F)c2c1 | Oc1ccc2[c]ccc(C(F)(F)F)c2c1 + [H] | 474
- acetoxy: CC(=O)Oc1ccc2cccc(C(F)(F)F)c2c1 | CC(=O)Oc1ccc2[c]ccc(C(F)(F)F)c2c1 + [H] | 474
- methoxycarbonyl: COC(=O)c1ccc2cccc(C(F)(F)F)c2c1 | COC(=O)c1ccc2[c]ccc(C(F)(F)F)c2c1 + [H] | 475
- carboxy: O=C(O)c1ccc2cccc(C(F)(F)F)c2c1 | O=C(O)c1ccc2[c]ccc(C(F)(F)F)c2c1 + [H] | 475

### Deprotonation enthalpy

substituent: molecule | product | deprotonation enthalpy (kJ/mol)
- acetamido: CC(=O)NCCCCC#N | CC(=O)NCCC[CH-]C#N | 1518
- phenyl: N#CCCCCc1ccccc1 | N#C[CH-]CCCc1ccccc1 | 1548
- methoxy: COCCCCC#N | COCCC[CH-]C#N | 1559
- aminomethyl: N#CCCCCCN | N#C[CH-]CCCCN | 1561
- ethyl: CCCCCCC#N | CCCCC[CH-]C#N | 1563